**Effects of one substituent, computed (gas phase, 298.15 K, ±0.5 kcal/mol)**

Deprotonation enthalpy:

| substituent | molecule | product | deprotonation enthalpy (kcal/mol) |
| --- | --- | --- | --- |
| nitro | NC(C=O)C(=O)OC[N+](=O)[O-] | NC(C=O)C(=O)O[CH-][N+](=O)[O-] | 344.1 |
| formyl | NC(C=O)C(=O)OCC=O | NC(C=O)C(=O)O[CH-]C=O | 348.6 |
| cyano | N#CCOC(=O)C(N)C=O | N#C[CH-]OC(=O)C(N)C=O | 354.9 |
| methylsulfonyl | CS(=O)(=O)COC(=O)C(N)C=O | CS(=O)(=O)[CH-]OC(=O)C(N)C=O | 355.3 |
| carbamoyl | NC(=O)COC(=O)C(N)C=O | NC(=O)[CH-]OC(=O)C(N)C=O | 363.6 |

Hydration of the carbonyl group with O:

| substituent | molecule | product | reaction enthalpy (kcal/mol) |
| --- | --- | --- | --- |
| hydroxy | C#CCC(O)CC=O | C#CCC(O)CC(O)O | -8.2 |
| difluoromethyl | C#CCC(CC=O)C(F)F | C#CCC(CC(O)O)C(F)F | -6.6 |
| cyanomethyl | C#CCC(CC#N)CC=O | C#CCC(CC#N)CC(O)O | -6.5 |
| methyl | C#CCC(C)CC=O | C#CCC(C)CC(O)O | -6.3 |
| H | C#CCCCC=O | C#CCCCC(O)O | -6.2 |